**Calculated conformers (isolated molecules, atoms numbered as in the SMILES, hydrogens last, ±0.4 kJ/mol)**

**FC(F)(F)c1ccc(CC(=S)[C@@H]2CO2)cc1**

conformer: shape, relative energy (kJ/mol)
1: F1-C2-C5-C6 19°; C7-C8-C9-C10 115°; C8-C9-C10-S11 104°; C9-C10-C12-C13 62°, 0.00
2: F1-C2-C5-C6 114°; C7-C8-C9-C10 -64°; C8-C9-C10-S11 106°; C9-C10-C12-C13 60°, 0.11
3: F1-C2-C5-C6 13°; C7-C8-C9-C10 -64°; C8-C9-C10-S11 105°; C9-C10-C12-C13 60°, 0.12
4: F1-C2-C5-C6 152°; C7-C8-C9-C10 -94°; C8-C9-C10-S11 -89°; C9-C10-C12-C13 57°, 0.29
5: F1-C2-C5-C6 152°; C7-C8-C9-C10 76°; C8-C9-C10-S11 -93°; C9-C10-C12-C13 57°, 0.55

**CC(=O)NCNC(=O)[C@@H](N)S(C)(=O)=O**

1: C1-C2-N4-C5 -165°; C2-N4-C5-N6 59°; N4-C5-N6-C7 65°; C5-N6-C7-O8 19°; N6-C7-C9-N10 7°, 0.00
2: C1-C2-N4-C5 175°; C2-N4-C5-N6 -72°; N4-C5-N6-C7 -73°; C5-N6-C7-O8 -4°; N6-C7-C9-N10 5°, 3.92
3: C1-C2-N4-C5 -165°; C2-N4-C5-N6 65°; N4-C5-N6-C7 75°; C5-N6-C7-O8 15°; N6-C7-C9-N10 -12°; hydrogen bond N10-H···O13 2.29 Å, 7.49
4: C1-C2-N4-C5 -173°; C2-N4-C5-N6 66°; N4-C5-N6-C7 97°; C5-N6-C7-O8 -168°; N6-C7-C9-N10 144°; hydrogen bond N4-H···O14 2.09 Å, 9.63
5: C1-C2-N4-C5 -176°; C2-N4-C5-N6 70°; N4-C5-N6-C7 68°; C5-N6-C7-O8 8°; N6-C7-C9-N10 -15°; hydrogen bond N10-H···O14 2.25 Å, 17.26